## Proton affinities, computed (gas phase, 298.15 K, ±2 kJ/mol)

### NC(=O)N1CCC(C(=O)O)CC1

ion formed: atom; proton affinity (kJ/mol)
NC(=[OH+])N1CCC(C(=O)O)CC1: O; 923.2

### CCNc1cccc(C(N)=O)c1

CC[NH2+]c1cccc(C(N)=O)c1: N; 918.1
CCNc1cccc(C(N)=[OH+])c1: O; 916.6

### COC(=O)c1cncc(NC(C)=O)c1

COC(=O)c1c[nH+]cc(NC(C)=O)c1: N; 946.5
COC(=O)c1cncc(NC(C)=[OH+])c1: O; 866.7
COC(=[OH+])c1cncc(NC(C)=O)c1: O; 849.3
C[OH+]C(=O)c1cncc(NC(C)=O)c1: O; 764.0

### C=CC(SC=CCC)c1ccc(C)cc1

C=CC([SH+]C=CCC)c1ccc(C)cc1: S; 875.8

### CS(=O)(=O)c1nc(N)c[nH]1

CS(=O)(=O)c1[nH]cc(N)[nH+]1: N; 913.4
CS(=O)(=O)c1nc([NH3+])c[nH]1: N; 858.8
CS(=O)(=[OH+])c1nc(N)c[nH]1: O; 824.0

### CN(CO)C1CNC1(O)C(C)(C)C

CN(CO)C1C[NH2+]C1(O)C(C)(C)C: N; 987.4
C[NH+](CO)C1CNC1(O)C(C)(C)C: N; 971.3

### C#Cc1cc(N(C)C)cc(N(C)C)c1

C#Cc1cc(N(C)C)cc([NH+](C)C)c1: N; 960.9